A relaxed molecule: calculated positions (Å); atoms in the order of the SMILES, hydrogens last

## C=C/C=N\OC(=O)CB(O)O

atom  x (Å)  y (Å)  z (Å)
C1    1.46   2.26   3.46
C2    0.78   1.73   2.43
C3    1.40   0.75   1.56
N4    0.90   0.16   0.54
O5    -0.43  0.60   0.33
C6    -1.07  -0.01  -0.71
O7    -2.19  0.36   -0.92
C8    -0.34  -1.08  -1.47
B9    -1.19  -1.79  -2.62
O10   -2.45  -1.44  -2.94
O11   -0.63  -2.80  -3.35
H12   1.01   2.99   4.12
H13   2.48   1.97   3.66
H14   -0.24  2.02   2.23
H15   2.42   0.45   1.76
H16   0.56   -0.63  -1.89
H17   0.04   -1.81  -0.76
H18   -2.75  -0.73  -2.36
H19   0.26   -3.01  -3.09